# Calculated enthalpies of isomers (isolated molecules, 298.15 K)

## C11H11NO2 (±0.03 eV)

| isomer | enthalpy above the lowest of these (eV) |
| --- | --- |
| C=C[C@@H]1C[C@H]1c1ccc([N+](=O)[O-])cc1 | 0.488 |
| C=C(C)c1cccc(/C=C/[N+](=O)[O-])c1 | 0.000 |

## C6H8N2O2S2 (±0.02 eV)

| isomer | enthalpy above the lowest of these (eV) |
| --- | --- |
| CCSc1nc(C)sc1[N+](=O)[O-] | 2.013 |
| CNS(=O)(=O)[C@@H]1Cc2ncsc21 | 1.173 |
| CS(=O)(=O)CSc1cncnc1 | 0.000 |

## C10H14N2O (±0.01 eV)

| isomer | enthalpy above the lowest of these (eV) |
| --- | --- |
| NC/C=C\OCc1ccc(N)cc1 | 0.007 |
| NC/C=C/OCc1ccc(N)cc1 | 0.000 |

## C6H9FO3 (±0.009 eV)

| isomer | enthalpy above the lowest of these (eV) |
| --- | --- |
| O=C(O)[C@@H]1CCC[C@H](F)O1 | 0.091 |
| O=C(O)[C@@H]1CCC[C@@H](F)O1 | 0.000 |

## C13H18 (±0.02 eV)

| isomer | enthalpy above the lowest of these (eV) |
| --- | --- |
| C=C[C@@H](C#CC)C[C@H](C=C)C(=C)C | 3.739 |
| C#CC[C@H]1C=C[C@@H](C(C)(C)C)C=C1 | 2.831 |
| C[C@@H](CCC1CC1)c1ccccc1 | 1.185 |
| C[C@@H](Cc1ccccc1)CC1CC1 | 1.170 |
| C[C@@H](CCc1ccccc1)C1CC1 | 1.167 |
| CC(C)c1cccc(CC2CC2)c1 | 1.109 |
| Cc1ccc([C@@H]2C[C@H]2C(C)C)cc1 | 0.939 |
| C=CC[C@@H](C)CCc1ccccc1 | 0.921 |
| Cc1cccc(/C=C/CC(C)C)c1 | 0.621 |
| C=C(C)c1cccc(CC(C)C)c1 | 0.617 |
| c1ccc(CC2CCCCC2)cc1 | 0.062 |
| C[C@H]1CC[C@H](c2ccccc2)CC1 | 0.000 |

## C5H9NO3 (±0.008 eV)

| isomer | enthalpy above the lowest of these (eV) |
| --- | --- |
| C[C@@H]1CO[C@H]([N+](=O)[O-])C1 | 0.033 |
| C[C@@H]1CO[C@@H]([N+](=O)[O-])C1 | 0.000 |

## C13H15NO (±0.011 eV)

| isomer | enthalpy above the lowest of these (eV) |
| --- | --- |
| C=CC/C=C\[C@@H](OC=C)c1ccncc1 | 0.050 |
| C=CC/C=C/[C@@H](OC=C)c1ccncc1 | 0.000 |

## C14H16N6O3S (±0.015 eV)

| isomer | enthalpy above the lowest of these (eV) |
| --- | --- |
| CCOc1nnc(/N=C\[C@@H](C#N)[C@](CC)(CC=O)c2cnsn2)o1 | 0.112 |
| CCOc1nnc(/N=C\[C@@H](C#N)[C@@](CC)(CC=O)c2cnsn2)o1 | 0.105 |
| CCOc1nnc(/N=C/[C@@H](C#N)[C@](CC)(CC=O)c2cnsn2)o1 | 0.033 |
| CCOc1nnc(/N=C/[C@@H](C#N)[C@@](CC)(CC=O)c2cnsn2)o1 | 0.000 |